Conformers, calculated (gas phase, atoms numbered as in the SMILES, hydrogens last, ±0.4 kJ/mol):

**O[C@H](COC(F)(F)F)[C@@H](O)Cl**

| conformer | shape | energy above the lowest (kJ/mol) |
| --- | --- | --- |
| 1 | H12-O1-C2-C3 79°; O1-C2-C3-O4 -69°; C2-C3-O4-C5 171°; C3-O4-C5-F6 -63°; O1-C2-C9-O10 56°; hydrogen bond O10-H···O4 2.03 Å | 0.00 |
| 2 | H12-O1-C2-C3 59°; O1-C2-C3-O4 69°; C2-C3-O4-C5 -176°; C3-O4-C5-F6 -180°; O1-C2-C9-O10 -53°; hydrogen bond O10-H···O1 2.22 Å | 2.02 |
| 3 | H12-O1-C2-C3 58°; O1-C2-C3-O4 67°; C2-C3-O4-C5 101°; C3-O4-C5-F6 -177°; O1-C2-C9-O10 -53°; hydrogen bond O10-H···O1 2.22 Å | 4.88 |
| 4 | H12-O1-C2-C3 169°; O1-C2-C3-O4 178°; C2-C3-O4-C5 -179°; C3-O4-C5-F6 -179°; O1-C2-C9-O10 -56° | 4.99 |
| 5 | H12-O1-C2-C3 52°; O1-C2-C3-O4 -44°; C2-C3-O4-C5 176°; C3-O4-C5-F6 -61°; O1-C2-C9-O10 -54°; hydrogen bond O10-H···O1 2.24 Å | 8.28 |

**O[C@H](CCl)[C@@H](O)F**

| conformer | shape | energy above the lowest (kJ/mol) |
| --- | --- | --- |
| 1 | H8-O1-C2-C3 65°; O1-C2-C3-Cl4 173°; O1-C2-C5-O6 -56°; C2-C5-O6-H13 38°; hydrogen bond O6-H···O1 2.25 Å | 0.00 |
| 2 | H8-O1-C2-C3 -58°; O1-C2-C3-Cl4 64°; O1-C2-C5-O6 -47°; C2-C5-O6-H13 40°; hydrogen bond O6-H···O1 2.10 Å | 0.68 |
| 3 | H8-O1-C2-C3 52°; O1-C2-C3-Cl4 64°; O1-C2-C5-O6 -50°; C2-C5-O6-H13 37°; hydrogen bond O6-H···O1 2.17 Å | 5.06 |
| 4 | H8-O1-C2-C3 163°; O1-C2-C3-Cl4 173°; O1-C2-C5-O6 -53°; C2-C5-O6-H13 -176°; hydrogen bond O1-H···O6 2.19 Å | 6.90 |
| 5 | H8-O1-C2-C3 -82°; O1-C2-C3-Cl4 176°; O1-C2-C5-O6 -50°; C2-C5-O6-H13 43°; hydrogen bond O6-H···O1 2.13 Å | 7.68 |

**OC(O)[C@@H](O)CC1CCC1**

| conformer | shape | energy above the lowest (kJ/mol) |
| --- | --- | --- |
| 1 | H11-O1-C2-O3 -76°; O1-C2-O3-H13 -48°; O1-C2-C4-O5 -57°; C2-C4-O5-H15 -59°; C2-C4-C6-C7 69°; hydrogen bond O1-H···O5 2.25 Å | 0.00 |
| 2 | H11-O1-C2-O3 78°; O1-C2-O3-H13 46°; O1-C2-C4-O5 55°; C2-C4-O5-H15 65°; C2-C4-C6-C7 175°; hydrogen bond O1-H···O5 2.20 Å | 1.02 |
| 3 | H11-O1-C2-O3 -77°; O1-C2-O3-H13 -47°; O1-C2-C4-O5 -56°; C2-C4-O5-H15 -61°; C2-C4-C6-C7 175°; hydrogen bond O1-H···O5 2.24 Å | 1.18 |
| 4 | H11-O1-C2-O3 45°; O1-C2-O3-H13 79°; O1-C2-C4-O5 -66°; C2-C4-O5-H15 63°; C2-C4-C6-C7 171°; hydrogen bond O3-H···O5 2.21 Å | 2.47 |
| 5 | H11-O1-C2-O3 78°; O1-C2-O3-H13 46°; O1-C2-C4-O5 55°; C2-C4-O5-H15 65°; C2-C4-C6-C7 160°; hydrogen bond O1-H···O5 2.21 Å | 6.40 |

**O[C@@H](S)[C@@H](O)COC(F)(F)F**

| conformer | shape | energy above the lowest (kJ/mol) |
| --- | --- | --- |
| 1 | H12-O1-C2-S3 -73°; O1-C2-S3-H14 -43°; O1-C2-C4-O5 -52°; C2-C4-O5-H16 -64°; C2-C4-C6-O7 66°; hydrogen bond O1-H···O5 2.27 Å | 0.00 |
| 2 | H12-O1-C2-S3 -61°; O1-C2-S3-H14 -68°; O1-C2-C4-O5 -60°; C2-C4-O5-H16 173°; C2-C4-C6-O7 -178° | 0.00 |
| 3 | H12-O1-C2-S3 36°; O1-C2-S3-H14 75°; O1-C2-C4-O5 -61°; C2-C4-O5-H16 54°; C2-C4-C6-O7 170° | 1.33 |
| 4 | H12-O1-C2-S3 49°; O1-C2-S3-H14 61°; O1-C2-C4-O5 -179°; C2-C4-O5-H16 54°; C2-C4-C6-O7 -68° | 1.38 |
| 5 | H12-O1-C2-S3 -65°; O1-C2-S3-H14 84°; O1-C2-C4-O5 -61°; C2-C4-O5-H16 172°; C2-C4-C6-O7 -174° | 1.44 |

**O[C@@H](S)[C@@H](O)COc1ccccc1**

| conformer | shape | energy above the lowest (kJ/mol) |
| --- | --- | --- |
| 1 | H14-O1-C2-S3 39°; O1-C2-S3-H16 74°; O1-C2-C4-O5 -57°; C2-C4-O5-H18 48°; C2-C4-C6-O7 62°; hydrogen bond O5-H···O1 2.22 Å | 0.00 |
| 2 | H14-O1-C2-S3 -74°; O1-C2-S3-H16 -82°; O1-C2-C4-O5 166°; C2-C4-O5-H18 47°; C2-C4-C6-O7 56° | 5.06 |
| 3 | H14-O1-C2-S3 34°; O1-C2-S3-H16 77°; O1-C2-C4-O5 -62°; C2-C4-O5-H18 57°; C2-C4-C6-O7 169° | 8.01 |
| 4 | H14-O1-C2-S3 34°; O1-C2-S3-H16 -94°; O1-C2-C4-O5 -59°; C2-C4-O5-H18 46°; C2-C4-C6-O7 63°; hydrogen bond O5-H···O1 2.25 Å | 8.20 |

**O[C@H](Cc1ccc(C(F)(F)F)cc1)[C@@H](O)S**

| conformer | shape | energy above the lowest (kJ/mol) |
| --- | --- | --- |
| 1 | H17-O1-C2-C3 173°; O1-C2-C3-C4 -68°; C2-C3-C4-C5 -103°; C6-C7-C8-F9 -33°; O1-C2-C14-O15 178° | 0.00 |
| 2 | H17-O1-C2-C3 -178°; O1-C2-C3-C4 69°; C2-C3-C4-C5 98°; C6-C7-C8-F9 102°; O1-C2-C14-O15 -61° | 1.12 |
| 3 | H17-O1-C2-C3 66°; O1-C2-C3-C4 174°; C2-C3-C4-C5 102°; C6-C7-C8-F9 154°; O1-C2-C14-O15 -54°; hydrogen bond O15-H···O1 2.22 Å | 2.87 |
| 4 | H17-O1-C2-C3 176°; O1-C2-C3-C4 68°; C2-C3-C4-C5 98°; C6-C7-C8-F9 19°; O1-C2-C14-O15 179° | 3.45 |
| 5 | H17-O1-C2-C3 -62°; O1-C2-C3-C4 63°; C2-C3-C4-C5 83°; C6-C7-C8-F9 86°; O1-C2-C14-O15 -63° | 5.91 |